Bond lengths and angles, computed (isolated molecules, atoms numbered as in the SMILES, hydrogens last)

COCC(C)(C)C:

| bond | length (Å) |
| --- | --- |
| C1-O2 | 1.406 |
| O2-C3 | 1.410 |
| C3-C4 | 1.522 |
| C4-C5 | 1.526 |
| C4-C6 | 1.526 |
| C4-C7 | 1.526 |
| C1-H8 | 1.095 |
| C1-H9 | 1.086 |
| C1-H10 | 1.095 |
| C3-H11 | 1.099 |
| C3-H12 | 1.099 |
| C5-H13 | 1.091 |
| C5-H14 | 1.088 |
| C5-H15 | 1.092 |
| C6-H16 | 1.091 |
| C6-H17 | 1.090 |
| C6-H18 | 1.091 |
| C7-H19 | 1.088 |
| C7-H20 | 1.091 |
| C7-H21 | 1.091 |

| angle | value (degrees) |
| --- | --- |
| C1-O2-C3 | 111.5 |
| O2-C3-C4 | 110.2 |
| C3-C4-C5 | 109.9 |
| C3-C4-C6 | 107.6 |
| C3-C4-C7 | 109.8 |
| C5-C4-C6 | 109.8 |
| C5-C4-C7 | 110.0 |
| C6-C4-C7 | 109.7 |

c1ccc2cc3c(cc2c1)CCN3:

| bond | length (Å) |
| --- | --- |
| C1:C2 | 1.410 |
| C2:C3 | 1.372 |
| C3:C4 | 1.416 |
| C4:C5 | 1.421 |
| C5:C6 | 1.369 |
| C6:C7 | 1.421 |
| C7:C8 | 1.362 |
| C8:C9 | 1.423 |
| C9:C10 | 1.414 |
| C7-C11 | 1.506 |
| C11-C12 | 1.534 |
| C12-N13 | 1.469 |
| C10:C1 | 1.373 |
| C9:C4 | 1.422 |
| N13-C6 | 1.398 |
| C1-H14 | 1.081 |
| C2-H15 | 1.081 |
| C3-H16 | 1.082 |
| C5-H17 | 1.083 |
| C8-H18 | 1.083 |
| C10-H19 | 1.083 |
| C11-H20 | 1.087 |
| C11-H21 | 1.092 |
| C12-H22 | 1.095 |
| C12-H23 | 1.087 |
| N13-H24 | 1.007 |

| angle | value (degrees) |
| --- | --- |
| C2-C1-C10 | 119.9 |
| C1-C2-C3 | 120.3 |
| C2-C3-C4 | 121.0 |
| C3-C4-C5 | 121.4 |
| C3-C4-C9 | 118.5 |
| C5-C4-C9 | 120.0 |
| C4-C5-C6 | 118.8 |
| C5-C6-C7 | 121.5 |
| C5-C6-N13 | 129.1 |
| C7-C6-N13 | 109.4 |
| C6-C7-C8 | 120.6 |
| C6-C7-C11 | 107.9 |
| C8-C7-C11 | 131.5 |
| C7-C8-C9 | 119.7 |

C=C[C@H](N/C=C\C(C)=O)B(O)O:

| bond | length (Å) |
| --- | --- |
| C1=C2 | 1.334 |
| C2-C3 | 1.502 |
| C3-N4 | 1.449 |
| N4-C5 | 1.342 |
| C5=C6 | 1.365 |
| C6-C7 | 1.443 |
| C7-C8 | 1.510 |
| C7=O9 | 1.234 |
| C3-B10 | 1.593 |
| B10-O11 | 1.353 |
| B10-O12 | 1.359 |
| C1-H13 | 1.080 |
| C1-H14 | 1.083 |
| C2-H15 | 1.085 |
| C3-H16 | 1.101 |
| N4-H17 | 1.015 |
| C5-H18 | 1.085 |
| C6-H19 | 1.079 |
| C8-H20 | 1.091 |
| C8-H21 | 1.086 |
| C8-H22 | 1.089 |
| O11-H23 | 0.960 |
| O12-H24 | 0.960 |

| angle | value (degrees) |
| --- | --- |
| C1-C2-C3 | 124.0 |
| C2-C3-N4 | 112.3 |
| C2-C3-B10 | 110.6 |
| N4-C3-B10 | 110.9 |
| C3-N4-C5 | 122.4 |
| N4-C5-C6 | 125.6 |
| C5-C6-C7 | 122.0 |
| C6-C7-C8 | 117.4 |
| C6-C7-O9 | 122.5 |
| C8-C7-O9 | 120.1 |
| C3-B10-O11 | 118.2 |
| C3-B10-O12 | 121.5 |
| O11-B10-O12 | 120.2 |

C#CN1CC[C@H](C(C)C)CC1=O:

| bond | length (Å) |
| --- | --- |
| C1#C2 | 1.204 |
| C2-N3 | 1.353 |
| N3-C4 | 1.468 |
| C4-C5 | 1.513 |
| C5-C6 | 1.522 |
| C6-C7 | 1.535 |
| C7-C8 | 1.526 |
| C7-C9 | 1.526 |
| C6-C10 | 1.526 |
| C10-C11 | 1.513 |
| C11=O12 | 1.210 |
| C11-N3 | 1.388 |
| C1-H13 | 1.061 |
| C4-H14 | 1.093 |
| C4-H15 | 1.088 |
| C5-H16 | 1.094 |
| C5-H17 | 1.089 |
| C6-H18 | 1.098 |
| C7-H19 | 1.096 |
| C8-H20 | 1.092 |
| C8-H21 | 1.089 |
| C8-H22 | 1.088 |
| C9-H23 | 1.089 |
| C9-H24 | 1.092 |
| C9-H25 | 1.088 |
| C10-H26 | 1.095 |
| C10-H27 | 1.087 |

| angle | value (degrees) |
| --- | --- |
| C1-C2-N3 | 176.0 |
| C2-N3-C4 | 116.5 |
| C2-N3-C11 | 118.3 |
| C4-N3-C11 | 124.5 |
| N3-C4-C5 | 111.7 |
| C4-C5-C6 | 110.7 |
| C5-C6-C7 | 113.0 |
| C5-C6-C10 | 107.6 |
| C7-C6-C10 | 111.5 |
| C6-C7-C8 | 111.7 |
| C6-C7-C9 | 111.8 |
| C8-C7-C9 | 109.3 |
| C6-C10-C11 | 116.8 |
| C10-C11-O12 | 121.6 |